## Conformers (computed, gas phase, atoms numbered as in the SMILES, hydrogens last, ±0.1 kcal/mol)

### CCC/C=C/Cc1ccccc1

conformer: shape | ΔE (kcal/mol)
- 1: C1-C2-C3-C4 -66°; C2-C3-C4-C5 116°; C4-C5-C6-C7 118°; C5-C6-C7-C8 -62° | 0.00
- 2: C1-C2-C3-C4 178°; C2-C3-C4-C5 119°; C4-C5-C6-C7 120°; C5-C6-C7-C8 128° | 0.12
- 3: C1-C2-C3-C4 -63°; C2-C3-C4-C5 120°; C4-C5-C6-C7 1°; C5-C6-C7-C8 88° | 0.15
- 4: C1-C2-C3-C4 180°; C2-C3-C4-C5 118°; C4-C5-C6-C7 0°; C5-C6-C7-C8 -89° | 0.16

### CCC/C=C\F

- 1: C1-C2-C3-C4 179°; C2-C3-C4-C5 117° | 0.00
- 2: C1-C2-C3-C4 -65°; C2-C3-C4-C5 116° | 0.02
- 3: C1-C2-C3-C4 64°; C2-C3-C4-C5 113° | 0.51
- 4: C1-C2-C3-C4 -179°; C2-C3-C4-C5 0° | 1.92
- 5: C1-C2-C3-C4 -61°; C2-C3-C4-C5 -28° | 2.08

15
CCC/C=C\F conformer 1, 0.00 kcal/mol
C -1.82 1.28 -0.34
C -0.69 0.33 -0.71
C -0.01 -0.26 0.53
C 1.09 -1.21 0.18
C 2.37 -1.04 0.47
F 2.81 0.02 1.16
H -2.30 1.69 -1.23
H -2.59 0.76 0.24
H -1.45 2.11 0.26
H -1.08 -0.49 -1.33
H 0.05 0.85 -1.31
H 0.38 0.55 1.14
H -0.76 -0.78 1.13
H 0.84 -2.10 -0.39
H 3.17 -1.72 0.20

15
CCC/C=C\F conformer 2, 0.02 kcal/mol
C -0.97 1.36 -0.54
C 0.31 1.28 0.29
C 1.04 -0.06 0.13
C 0.24 -1.20 0.66
C -0.23 -2.22 -0.05
F -0.02 -2.31 -1.37
H -1.67 0.57 -0.25
H -1.47 2.32 -0.40
H -0.75 1.24 -1.60
H 0.99 2.08 -0.01
H 0.08 1.44 1.34
H 1.26 -0.23 -0.92
H 1.99 -0.01 0.66
H 0.01 -1.22 1.72
H -0.81 -3.04 0.34

15
CCC/C=C\F conformer 3, 0.51 kcal/mol
C -0.22 1.78 0.81
C 0.81 0.93 0.08
C 0.62 -0.58 0.31
C -0.67 -1.10 -0.24
C -0.78 -1.94 -1.26
F 0.30 -2.42 -1.90
H -0.19 1.58 1.89
H -0.02 2.84 0.67
H -1.23 1.58 0.46
H 0.76 1.13 -0.99
H 1.81 1.20 0.41
H 1.45 -1.12 -0.15
H 0.66 -0.77 1.38
H -1.60 -0.78 0.21
H -1.70 -2.32 -1.67

15
CCC/C=C\F conformer 4, 1.92 kcal/mol
C -1.57 0.77 1.31
C -0.82 0.05 0.20
C 0.68 0.29 0.30
C 1.55 -0.35 -0.73
C 1.24 -1.13 -1.76
F -0.02 -1.50 -2.06
H -1.41 1.85 1.25
H -2.64 0.59 1.25
H -1.23 0.44 2.29
H -1.03 -1.02 0.25
H -1.19 0.38 -0.77
H 0.86 1.37 0.28
H 1.02 -0.04 1.29
H 2.62 -0.16 -0.64
H 1.95 -1.54 -2.45

### CCC/C=C/N[N+](=O)[O-]

- 1: C1-C2-C3-C4 179°; C2-C3-C4-C5 122°; C4-C5-N6-N7 156°; C5-N6-N7-O8 21° | 0.00
- 2: C1-C2-C3-C4 -66°; C2-C3-C4-C5 114°; C4-C5-N6-N7 -157°; C5-N6-N7-O8 -20° | 0.10
- 3: C1-C2-C3-C4 179°; C2-C3-C4-C5 3°; C4-C5-N6-N7 155°; C5-N6-N7-O8 -162° | 0.28
- 4: C1-C2-C3-C4 62°; C2-C3-C4-C5 111°; C4-C5-N6-N7 -154°; C5-N6-N7-O8 -20° | 0.53
- 5: C1-C2-C3-C4 70°; C2-C3-C4-C5 12°; C4-C5-N6-N7 149°; C5-N6-N7-O8 22° | 1.12

19
CCC/C=C/N[N+](=O)[O-] conformer 1, 0.00 kcal/mol
C -2.75 -1.03 1.46
C -1.87 -0.41 0.38
C -0.43 -0.92 0.44
C 0.43 -0.33 -0.63
C 1.53 0.37 -0.38
N 2.36 0.87 -1.40
N 3.17 1.95 -1.15
O 3.45 2.20 0.00
O 3.58 2.53 -2.15
H -2.77 -2.12 1.35
H -3.77 -0.67 1.40
H -2.36 -0.80 2.45
H -1.87 0.68 0.49
H -2.29 -0.61 -0.61
H -0.44 -2.01 0.34
H -0.00 -0.70 1.42
H 0.11 -0.48 -1.66
H 1.91 0.56 0.61
H 2.03 0.90 -2.35

19
CCC/C=C/N[N+](=O)[O-] conformer 2, 0.10 kcal/mol
C -2.25 0.81 0.62
C -1.29 0.64 1.79
C 0.18 0.72 1.36
C 0.60 -0.41 0.49
C 0.95 -0.25 -0.79
N 1.27 -1.34 -1.62
N 2.06 -1.14 -2.73
O 2.15 -0.01 -3.17
O 2.57 -2.15 -3.20
H -2.09 1.77 0.12
H -3.28 0.77 0.95
H -2.10 0.03 -0.13
H -1.47 -0.31 2.29
H -1.48 1.42 2.53
H 0.81 0.73 2.26
H 0.35 1.67 0.84
H 0.57 -1.41 0.92
H 0.99 0.70 -1.29
H 1.45 -2.25 -1.24

19
CCC/C=C/N[N+](=O)[O-] conformer 3, 0.28 kcal/mol
C -0.49 -0.70 2.98
C -0.26 -0.57 1.48
C -0.36 0.87 1.01
C -0.12 1.10 -0.45
C 0.10 0.12 -1.33
N 0.25 0.38 -2.71
N 0.97 -0.49 -3.49
O 1.35 -0.04 -4.56
O 1.12 -1.62 -3.08
H -1.49 -0.34 3.25
H 0.23 -0.11 3.53
H -0.41 -1.73 3.31
H -1.00 -1.18 0.94
H 0.72 -0.97 1.22
H 0.35 1.48 1.58
H -1.35 1.27 1.27
H -0.14 2.12 -0.80
H 0.14 -0.92 -1.09
H 0.39 1.33 -3.04

19
CCC/C=C/N[N+](=O)[O-] conformer 4, 0.53 kcal/mol
C -0.11 -1.65 2.27
C 0.66 -0.36 2.04
C 1.22 -0.23 0.62
C 0.17 -0.21 -0.43
C -0.11 0.87 -1.15
N -1.17 0.92 -2.08
N -1.11 1.79 -3.14
O -0.36 2.74 -3.05
O -1.87 1.53 -4.06
H -0.45 -1.73 3.30
H 0.51 -2.52 2.06
H -0.99 -1.70 1.63
H 1.49 -0.31 2.75
H 0.02 0.50 2.25
H 1.82 0.68 0.55
H 1.90 -1.07 0.44
H -0.40 -1.12 -0.60
H 0.41 1.81 -1.04
H -1.64 0.07 -2.35

### CCC/C=C\O[N+](=O)[O-]

- 1: C1-C2-C3-C4 -66°; C2-C3-C4-C5 106°; C4-C5-O6-N7 142°; C5-O6-N7-O8 177° | 0.00
- 2: C1-C2-C3-C4 177°; C2-C3-C4-C5 116°; C4-C5-O6-N7 178°; C5-O6-N7-O8 0° | 0.38
- 3: C1-C2-C3-C4 63°; C2-C3-C4-C5 111°; C4-C5-O6-N7 180°; C5-O6-N7-O8 -179° | 0.92
- 4: C1-C2-C3-C4 -56°; C2-C3-C4-C5 -42°; C4-C5-O6-N7 135°; C5-O6-N7-O8 -3° | 1.94
- 5: C1-C2-C3-C4 180°; C2-C3-C4-C5 -1°; C4-C5-O6-N7 179°; C5-O6-N7-O8 180° | 2.51

18
CCC/C=C\O[N+](=O)[O-] conformer 1, 0.00 kcal/mol
C -1.84 -0.29 1.02
C -1.36 1.14 0.93
C -0.19 1.31 -0.06
C 1.05 0.61 0.40
C 1.54 -0.51 -0.10
O 0.83 -1.18 -1.09
N 1.66 -1.76 -2.10
O 1.02 -2.38 -2.90
O 2.84 -1.56 -2.02
H -2.17 -0.65 0.04
H -2.68 -0.38 1.71
H -1.05 -0.96 1.36
H -1.05 1.50 1.91
H -2.17 1.79 0.60
H -0.49 0.93 -1.03
H 0.03 2.37 -0.17
H 1.59 1.03 1.25
H 2.44 -1.01 0.24

18
CCC/C=C\O[N+](=O)[O-] conformer 2, 0.38 kcal/mol
C 2.53 0.77 1.25
C 1.70 -0.15 0.37
C 0.54 0.59 -0.31
C -0.23 -0.31 -1.22
C -1.50 -0.66 -1.08
O -2.22 -0.16 -0.00
N -3.59 -0.55 0.04
O -4.01 -1.26 -0.83
O -4.14 -0.09 1.00
H 3.34 0.23 1.74
H 1.91 1.22 2.03
H 2.96 1.58 0.67
H 1.30 -0.97 0.96
H 2.34 -0.60 -0.39
H -0.11 1.01 0.45
H 0.95 1.42 -0.88
H 0.29 -0.74 -2.07
H -2.05 -1.32 -1.73

18
CCC/C=C\O[N+](=O)[O-] conformer 3, 0.92 kcal/mol
C -1.92 1.24 1.46
C -1.75 0.11 0.45
C -0.73 0.42 -0.65
C 0.65 0.63 -0.11
C 1.69 -0.18 -0.30
O 1.51 -1.32 -1.08
N 2.67 -2.13 -1.24
O 2.45 -3.08 -1.93
O 3.69 -1.78 -0.70
H -2.70 1.00 2.18
H -2.20 2.16 0.95
H -1.00 1.42 2.01
H -2.71 -0.10 -0.03
H -1.45 -0.81 0.96
H -0.72 -0.38 -1.38
H -1.04 1.33 -1.17
H 0.86 1.50 0.50
H 2.68 -0.04 0.09

18
CCC/C=C\O[N+](=O)[O-] conformer 4, 1.94 kcal/mol
C -0.89 0.72 -1.47
C 0.58 0.33 -1.33
C 0.77 -1.12 -0.88
C 0.08 -1.52 0.40
C -0.01 -0.83 1.53
O 0.67 0.37 1.66
N -0.12 1.41 2.25
O -1.27 1.14 2.51
O 0.49 2.42 2.40
H -1.40 0.06 -2.18
H -1.41 0.66 -0.52
H -0.98 1.74 -1.85
H 1.08 0.44 -2.29
H 1.08 1.00 -0.64
H 1.84 -1.34 -0.78
H 0.40 -1.78 -1.67
H -0.38 -2.50 0.44
H -0.52 -1.17 2.42

### CCC/C=C/SC

- 1: C1-C2-C3-C4 -65°; C2-C3-C4-C5 121°; C4-C5-S6-C7 139° | 0.00
- 2: C1-C2-C3-C4 178°; C2-C3-C4-C5 112°; C4-C5-S6-C7 -144° | 0.03
- 3: C1-C2-C3-C4 -179°; C2-C3-C4-C5 -5°; C4-C5-S6-C7 -143° | 0.39
- 4: C1-C2-C3-C4 -66°; C2-C3-C4-C5 119°; C4-C5-S6-C7 179° | 0.52
- 5: C1-C2-C3-C4 177°; C2-C3-C4-C5 118°; C4-C5-S6-C7 -180° | 0.56

19
CCC/C=C/SC conformer 1, 0.00 kcal/mol
C 0.38 -2.26 0.29
C 1.70 -1.60 -0.07
C 1.74 -0.11 0.27
C 0.76 0.68 -0.54
C -0.23 1.41 -0.02
S -1.27 2.43 -0.98
C -2.85 2.08 -0.19
H 0.17 -2.16 1.35
H -0.45 -1.79 -0.25
H 0.38 -3.32 0.04
H 1.91 -1.73 -1.13
H 2.51 -2.10 0.47
H 1.53 0.03 1.33
H 2.75 0.27 0.09
H 0.87 0.64 -1.62
H -0.37 1.46 1.06
H -2.80 2.29 0.88
H -3.59 2.73 -0.64
H -3.14 1.04 -0.35

19
CCC/C=C/SC conformer 2, 0.03 kcal/mol
C -0.47 -3.37 -0.07
C -0.64 -1.98 0.52
C -0.44 -0.88 -0.53
C -0.65 0.49 0.03
C 0.34 1.38 0.18
S 0.13 2.91 1.00
C 1.20 3.94 -0.02
H 0.52 -3.49 -0.51
H -0.59 -4.14 0.69
H -1.21 -3.55 -0.85
H 0.08 -1.82 1.33
H -1.63 -1.88 0.96
H -1.15 -1.05 -1.35
H 0.56 -0.96 -0.95
H -1.65 0.75 0.36
H 1.35 1.15 -0.15
H 2.22 3.54 -0.02
H 1.22 4.93 0.43
H 0.83 4.02 -1.04

19
CCC/C=C/SC conformer 3, 0.39 kcal/mol
C 0.66 2.59 1.63
C 0.18 1.36 0.87
C 1.13 0.19 1.03
C 0.75 -1.06 0.29
C -0.38 -1.24 -0.40
S -0.82 -2.78 -1.10
C -1.59 -2.21 -2.63
H 0.74 2.38 2.69
H 1.65 2.90 1.27
H -0.02 3.43 1.50
H 0.08 1.60 -0.19
H -0.82 1.08 1.22
H 2.13 0.49 0.71
H 1.23 -0.05 2.09
H 1.45 -1.89 0.35
H -1.12 -0.45 -0.50
H -0.86 -1.73 -3.28
H -2.00 -3.08 -3.13
H -2.40 -1.51 -2.41

19
CCC/C=C/SC conformer 4, 0.52 kcal/mol
C 1.37 -1.85 -0.94
C 0.89 -2.21 0.46
C -0.31 -1.38 0.90
C 0.02 0.07 1.06
C -0.56 1.05 0.36
S -0.16 2.75 0.54
C -1.26 3.44 -0.71
H 2.23 -2.45 -1.23
H 1.67 -0.80 -0.99
H 0.58 -2.00 -1.67
H 1.70 -2.07 1.17
H 0.62 -3.27 0.49
H -1.12 -1.49 0.18
H -0.68 -1.77 1.85
H 0.78 0.32 1.79
H -1.32 0.83 -0.38
H -2.30 3.22 -0.48
H -1.12 4.52 -0.69
H -1.01 3.07 -1.70

### CCC/C=C\[N+](=O)[O-]

- 1: C1-C2-C3-C4 -178°; C2-C3-C4-C5 -94°; C4-C5-N6-O7 23° | 0.00
- 2: C1-C2-C3-C4 -67°; C2-C3-C4-C5 112°; C4-C5-N6-O7 160° | 0.41
- 3: C1-C2-C3-C4 178°; C2-C3-C4-C5 146°; C4-C5-N6-O7 -162° | 0.53
- 4: C1-C2-C3-C4 60°; C2-C3-C4-C5 92°; C4-C5-N6-O7 161° | 0.55
- 5: C1-C2-C3-C4 66°; C2-C3-C4-C5 -162°; C4-C5-N6-O7 -12° | 0.55

17
CCC/C=C\[N+](=O)[O-] conformer 1, 0.00 kcal/mol
C -2.38 -0.17 -0.84
C -1.28 0.07 0.18
C -0.04 -0.78 -0.11
C 1.02 -0.57 0.92
C 2.06 0.26 0.91
N 2.39 1.15 -0.19
O 1.51 1.47 -0.98
O 3.55 1.52 -0.25
H -2.04 0.09 -1.84
H -2.67 -1.22 -0.85
H -3.26 0.42 -0.61
H -0.98 1.12 0.18
H -1.64 -0.16 1.19
H 0.33 -0.53 -1.10
H -0.31 -1.83 -0.11
H 0.94 -1.17 1.82
H 2.80 0.33 1.69

17
CCC/C=C\[N+](=O)[O-] conformer 2, 0.41 kcal/mol
C -0.81 0.28 -1.73
C 0.27 1.19 -1.18
C 1.03 0.58 0.01
C 0.14 0.43 1.20
C -0.34 -0.65 1.81
N -0.07 -2.02 1.41
O -0.28 -2.87 2.27
O 0.32 -2.26 0.28
H -0.39 -0.67 -2.06
H -1.56 0.06 -0.97
H -1.32 0.74 -2.57
H 1.00 1.41 -1.96
H -0.16 2.15 -0.88
H 1.84 1.25 0.29
H 1.46 -0.37 -0.28
H -0.17 1.37 1.66
H -0.95 -0.62 2.70

17
CCC/C=C\[N+](=O)[O-] conformer 3, 0.53 kcal/mol
C -1.86 -0.79 1.74
C -0.81 0.22 1.29
C -0.36 -0.04 -0.15
C 0.64 0.97 -0.60
C 1.68 0.86 -1.42
N 2.06 -0.37 -2.10
O 3.21 -0.40 -2.53
O 1.25 -1.28 -2.20
H -1.47 -1.81 1.68
H -2.16 -0.61 2.77
H -2.75 -0.73 1.11
H -1.20 1.23 1.37
H 0.06 0.17 1.94
H -1.23 0.01 -0.81
H 0.03 -1.05 -0.26
H 0.52 1.97 -0.19
H 2.37 1.65 -1.64

17
CCC/C=C\[N+](=O)[O-] conformer 4, 0.55 kcal/mol
C 1.68 1.31 0.70
C 0.60 1.25 -0.36
C 0.40 -0.15 -0.95
C 0.01 -1.15 0.10
C -1.20 -1.53 0.51
N -2.44 -1.03 -0.04
O -3.44 -1.71 0.17
O -2.44 0.03 -0.66
H 1.83 2.34 1.05
H 2.64 0.95 0.31
H 1.42 0.71 1.57
H 0.85 1.92 -1.19
H -0.35 1.60 0.04
H 1.34 -0.48 -1.39
H -0.35 -0.11 -1.73
H 0.82 -1.65 0.62
H -1.38 -2.29 1.25